Vibrations (computed, gas phase, harmonic)

**N[C@]1([N+](=O)[O-])C[C@@H]2CCSC[C@@H]21, C7H12N2O2S**

Frequencies (harmonic, cm-1): 31, 59, 117, 166, 196, 234, 250, 296, 347, 366, 376, 402, 424, 512, 546, 583, 661, 689, 732, 772, 786, 832, 845, 861, 897, 923, 949, 988, 1002, 1023, 1054, 1081, 1111, 1136, 1153, 1219, 1234, 1252, 1256, 1278, 1291, 1322, 1334, 1345, 1356, 1361, 1388, 1398, 1468, 1482, 1497, 1507, 1598, 1670, 3038, 3052, 3074, 3077, 3079, 3090, 3102, 3114, 3127, 3154, 3511, 3597
Zero-point energy: 518 kJ/mol
Entropy at 298.15 K (vibrations below 60 cm^-1 counted as 60): 437.1 J/(mol K)
Rotational constants (GHz): 1.615, 0.544, 0.497

**N[C@]1([N+](=O)[O-])Cc2ocnc2CN1, C6H8N4O3**

Frequencies (harmonic, cm-1): 38, 59, 152, 205, 262, 277, 291, 301, 338, 362, 375, 415, 486, 567, 604, 639, 657, 679, 721, 747, 794, 834, 841, 845, 907, 950, 1004, 1040, 1048, 1116, 1126, 1152, 1215, 1226, 1238, 1266, 1293, 1339, 1362, 1377, 1430, 1460, 1482, 1521, 1533, 1546, 1594, 1670, 1716, 3010, 3072, 3098, 3131, 3288, 3514, 3566, 3606
Zero-point energy: 421 kJ/mol
Entropy at 298.15 K (vibrations below 60 cm^-1 counted as 60): 423.4 J/(mol K)
Rotational constants (GHz): 1.538, 0.655, 0.629